## Computed conformers of CC[C@H]1C[C@H](C(N)=O)CC[C@@H]1OC (gas phase, atoms numbered as in the SMILES, hydrogens last, from a machine-learned potential, ±0.004 eV)

conformer	shape	relative energy (eV)
1	C1-C2-C3-C4 68°; C4-C5-C6-N7 33°; C5-C6-N7-H23 -16°; C10-C11-O12-C13 72°; C2 on C3 equatorial; C6 on C5 axial; O12 on C11 equatorial	0.000
2	C1-C2-C3-C4 60°; C4-C5-C6-N7 -94°; C5-C6-N7-H23 14°; C10-C11-O12-C13 162°; hydrogen bond N7-H···O12 1.98 Å	0.137
3	C1-C2-C3-C4 70°; C4-C5-C6-N7 173°; C5-C6-N7-H23 170°; C10-C11-O12-C13 81°	0.162
4	C1-C2-C3-C4 178°; C4-C5-C6-N7 175°; C5-C6-N7-H23 12°; C10-C11-O12-C13 83°	0.175
5	C1-C2-C3-C4 -52°; C4-C5-C6-N7 173°; C5-C6-N7-H23 12°; C10-C11-O12-C13 81°	0.195